Effects of one substituent, calculated (gas phase, 298.15 K, ±2 kJ/mol):

Bond dissociation enthalpy:

substituent,molecule,product,bond dissociation enthalpy (kJ/mol)
2-thienyl,CCCc1cccs1,C[CH]Cc1cccs1 + [H],414.5
trifluoromethoxy,CCCOC(F)(F)F,C[CH]COC(F)(F)F + [H],418.9
4-methylphenyl,CCCc1ccc(C)cc1,C[CH]Cc1ccc(C)cc1 + [H],414.5
dimethylphosphino,CCCP(C)C,C[CH]CP(C)C + [H],405.9
cyclopropyl,CCCC1CC1,C[CH]CC1CC1 + [H],413.2

Deprotonation enthalpy:

substituent,molecule,product,deprotonation enthalpy (kJ/mol)
dimethylamino,CN(C)CNC(=O)c1cccc([N+](=O)[O-])c1,CN(C)C[N-]C(=O)c1cccc([N+](=O)[O-])c1,1428.9
acetyl,CC(=O)CNC(=O)c1cccc([N+](=O)[O-])c1,CC(=O)C[N-]C(=O)c1cccc([N+](=O)[O-])c1,1410.2
trifluoromethyl,O=C(NCC(F)(F)F)c1cccc([N+](=O)[O-])c1,O=C([N-]CC(F)(F)F)c1cccc([N+](=O)[O-])c1,1390.1
acetoxy,CC(=O)OCNC(=O)c1cccc([N+](=O)[O-])c1,CC(=O)OC[N-]C(=O)c1cccc([N+](=O)[O-])c1,1418.8
cyano,N#CCNC(=O)c1cccc([N+](=O)[O-])c1,N#CC[N-]C(=O)c1cccc([N+](=O)[O-])c1,1374.0

Loss of water:

substituent,molecule,product,reaction enthalpy (kJ/mol)
hydroxy,C=C(C)C(O)(C#N)CO,C=C(C)C(C#N)=CO + O,-6.5
ethyl,C=C(C)C(O)(C#N)CCC,C=C(C)C(C#N)=CCC + O,8.8
silyl,C=C(C)C(O)(C#N)C[SiH3],C=C(C)C(C#N)=C[SiH3] + O,17.6
benzyl,C=C(C)C(O)(C#N)CCc1ccccc1,C=C(C)C(C#N)=CCc1ccccc1 + O,11.7
H,C=C(C)C(C)(O)C#N,C=C(C)C(=C)C#N + O,22.9